Deprotonation enthalpies of CC(=O)CC(O)CS (calculated, isolated molecules, 298.15 K, ±0.5 kcal/mol)

ion formed: atom; deprotonation enthalpy (kcal/mol)
- CC(=O)CC(O)C[S-]: S; 339.9
- CC(=O)[CH-]C(O)CS: C; 350.6
- [CH2-]C(=O)CC(O)CS: C; 351.3